Conformers (calculated, gas phase, atoms numbered as in the SMILES, hydrogens last, from a machine-learned potential, ±0.004 eV):

O/N=C\c1onc(/C=N/O)c1O:

conformer	shape	relative energy (eV)
1	H13-O1-N2-C3 180°; N2-C3-C4-O5 180°; N6-C7-C8-N9 180°; C8-N9-O10-H16 180°; C7-C11-O12-H17 180°; hydrogen bond O12-H···O1 1.80 Å	0.000
2	H13-O1-N2-C3 -180°; N2-C3-C4-O5 -1°; N6-C7-C8-N9 180°; C8-N9-O10-H16 180°; C7-C11-O12-H17 0°; hydrogen bond O12-H···N9 2.05 Å	0.010
3	H13-O1-N2-C3 180°; N2-C3-C4-O5 -155°; N6-C7-C8-N9 -179°; C8-N9-O10-H16 180°; C7-C11-O12-H17 2°; hydrogen bond O12-H···N9 2.00 Å	0.038
4	H13-O1-N2-C3 -179°; N2-C3-C4-O5 180°; N6-C7-C8-N9 0°; C8-N9-O10-H16 180°; C7-C11-O12-H17 -180°; hydrogen bond O12-H···O1 1.81 Å	0.066

O/N=C/c1nsc(C(O)(F)F)c1C[C@H]1CCC[C@H]2CCN[C@H]2C1:

conformer	shape	relative energy (eV)
1	H24-O1-N2-C3 -179°; N2-C3-C4-N5 -176°; S6-C7-C8-O9 -123°; C7-C8-O9-H26 -178°; C7-C12-C13-C14 -85°	0.000
2	H24-O1-N2-C3 -180°; N2-C3-C4-N5 -173°; S6-C7-C8-O9 -3°; C7-C8-O9-H26 179°; C7-C12-C13-C14 -110°	0.003
3	H24-O1-N2-C3 179°; N2-C3-C4-N5 -176°; S6-C7-C8-O9 119°; C7-C8-O9-H26 179°; C7-C12-C13-C14 -110°	0.012
4	H24-O1-N2-C3 180°; N2-C3-C4-N5 -8°; S6-C7-C8-O9 -123°; C7-C8-O9-H26 -178°; C7-C12-C13-C14 85°	0.109
5	H24-O1-N2-C3 179°; N2-C3-C4-N5 -176°; S6-C7-C8-O9 -112°; C7-C8-O9-H26 180°; C7-C12-C13-C14 -110°	0.114

O/N=C/c1nsc(C(O)(F)F)c1C[C@H]1CCC[C@@H]2CCN[C@@H]2C1:

conformer	shape	relative energy (eV)
1	H24-O1-N2-C3 167°; N2-C3-C4-N5 170°; S6-C7-C8-O9 -127°; C7-C8-O9-H26 -179°; C7-C12-C13-C14 -109°; hydrogen bond O1-H···N21 1.99 Å	0.000
2	H24-O1-N2-C3 163°; N2-C3-C4-N5 179°; S6-C7-C8-O9 2°; C7-C8-O9-H26 -178°; C7-C12-C13-C14 -111°; hydrogen bond O1-H···N21 1.93 Å	0.047
3	H24-O1-N2-C3 -179°; N2-C3-C4-N5 -169°; S6-C7-C8-O9 151°; C7-C8-O9-H26 111°; C7-C12-C13-C14 -22°; hydrogen bond O9-H···N21 1.61 Å	0.075
4	H24-O1-N2-C3 -175°; N2-C3-C4-N5 -168°; S6-C7-C8-O9 -2°; C7-C8-O9-H26 179°; C7-C12-C13-C14 -110°	0.100
5	H24-O1-N2-C3 -180°; N2-C3-C4-N5 175°; S6-C7-C8-O9 140°; C7-C8-O9-H26 175°; C7-C12-C13-C14 -74°	0.127

O/N=C\c1nsc(C(O)(F)F)c1C[C@H]1CCC[C@H]2CCN[C@H]2C1:

conformer	shape	relative energy (eV)
1	H24-O1-N2-C3 -2°; N2-C3-C4-N5 4°; S6-C7-C8-O9 -2°; C7-C8-O9-H26 178°; C7-C12-C13-C14 -111°; hydrogen bond O1-H···N5 1.78 Å	0.000
2	H24-O1-N2-C3 0°; N2-C3-C4-N5 0°; S6-C7-C8-O9 -124°; C7-C8-O9-H26 -179°; C7-C12-C13-C14 -86°; hydrogen bond O1-H···N5 1.78 Å	0.012
3	H24-O1-N2-C3 -1°; N2-C3-C4-N5 2°; S6-C7-C8-O9 123°; C7-C8-O9-H26 179°; C7-C12-C13-C14 -83°; hydrogen bond O1-H···N5 1.78 Å	0.038
4	H24-O1-N2-C3 178°; N2-C3-C4-N5 -121°; S6-C7-C8-O9 146°; C7-C8-O9-H26 178°; C7-C12-C13-C14 -69°	0.063